Computed bond dissociation enthalpies (isolated molecules, 298.15 K, some bonds left out, ±2 kJ/mol):

**CSc1cccc(OCC(C)=O)c1**

| bond | radicals formed | bond dissociation enthalpy (kJ/mol) |
| --- | --- | --- |
| C-O | CSc1cccc([O])c1 + [CH2]C(C)=O | 248.8 |
| C-S | [CH3] + CC(=O)COc1cccc([S])c1 | 285.1 |
| C-C | [CH2]Oc1cccc(SC)c1 + C[C]=O | 337.6 |
| C-C | CSc1cccc(OC[C]=O)c1 + [CH3] | 361.4 |
| C-H | CSc1cccc(O[CH]C(C)=O)c1 + [H] | 363.2 |
| C-S | C[S] + CC(=O)COc1c[c]ccc1 | 363.6 |
| C-H | [CH2]Sc1cccc(OCC(C)=O)c1 + [H] | 395.0 |
| C-H | [CH2]C(=O)COc1cccc(SC)c1 + [H] | 401.7 |
| C-O | CSc1c[c]ccc1 + CC(=O)C[O] | 424.4 |
| C-H | CSc1[c]c(OCC(C)=O)ccc1 + [H] | 467.9 |
| C-H | CSc1c[c]cc(OCC(C)=O)c1 + [H] | 471.4 |
| C-H | CSc1cc[c]c(OCC(C)=O)c1 + [H] | 476.2 |
| C-H | CSc1[c]ccc(OCC(C)=O)c1 + [H] | 478.6 |

**CS(=O)(=O)CNC(=O)c1cccc(C(=O)O)c1**

| bond | radicals formed | bond dissociation enthalpy (kJ/mol) |
| --- | --- | --- |
| C-S | C[S](=O)=O + [CH2]NC(=O)c1cccc(C(=O)O)c1 | 273.6 |
| C-S | [CH3] + O=C(O)c1cccc(C(=O)NC[S](=O)=O)c1 | 301.5 |
| C-H | CS(=O)(=O)[CH]NC(=O)c1cccc(C(=O)O)c1 + [H] | 392.4 |
| C-N | CS(=O)(=O)C[NH] + O=[C]c1cccc(C(=O)O)c1 | 411.5 |
| C-N | [CH2]S(C)(=O)=O + [NH]C(=O)c1cccc(C(=O)O)c1 | 411.9 |
| C-C | CS(=O)(=O)CN[C]=O + O=C(O)c1c[c]ccc1 | 432.1 |
| C-H | [CH2]S(=O)(=O)CNC(=O)c1cccc(C(=O)O)c1 + [H] | 436.3 |
| C-C | CS(=O)(=O)CNC(=O)c1c[c]ccc1 + O=[C]O | 446.8 |
| N-H | CS(=O)(=O)C[N]C(=O)c1cccc(C(=O)O)c1 + [H] | 454.2 |
| C-O | CS(=O)(=O)CNC(=O)c1cccc([C]=O)c1 + [OH] | 461.3 |
| O-H | CS(=O)(=O)CNC(=O)c1cccc(C([O])=O)c1 + [H] | 462.2 |
| C-H | CS(=O)(=O)CNC(=O)c1[c]ccc(C(=O)O)c1 + [H] | 467.5 |
| C-H | CS(=O)(=O)CNC(=O)c1[c]c(C(=O)O)ccc1 + [H] | 469.6 |
| C-H | CS(=O)(=O)CNC(=O)c1c[c]cc(C(=O)O)c1 + [H] | 474.7 |
| C-H | CS(=O)(=O)CNC(=O)c1cc[c]c(C(=O)O)c1 + [H] | 478.1 |

**FCN1C=CCC1**

| bond | radicals formed | bond dissociation enthalpy (kJ/mol) |
| --- | --- | --- |
| C-N | [CH2]F + C1=C[N]CC1 | 306.0 |
| C-H | FCN1C=C[CH]C1 + [H] | 342.5 |
| C-H | FCN1[CH]CC=C1 + [H] | 382.7 |
| C-H | F[CH]N1C=CCC1 + [H] | 407.8 |
| C-F | [F] + [CH2]N1C=CCC1 | 456.1 |
| C-H | FCN1[C]=CCC1 + [H] | 488.1 |
| C-H | FCN1C=[C]CC1 + [H] | 491.2 |

**C=CCC1CCC1C(=O)O**

| bond | radicals formed | bond dissociation enthalpy (kJ/mol) |
| --- | --- | --- |
| C-C | [CH2]C=C + O=C(O)C1[CH]CC1 | 321.3 |
| C-H | C=C[CH]C1CCC1C(=O)O + [H] | 354.3 |
| C-H | C=CCC1CC[C]1C(=O)O + [H] | 389.6 |
| C-C | C=CCC1[CH]CC1 + O=[C]O | 394.0 |
| C-H | C=CC[C]1CCC1C(=O)O + [H] | 414.1 |
| C-C | [CH]=C + [CH2]C1CCC1C(=O)O | 417.3 |
| C-H | C=CCC1C[CH]C1C(=O)O + [H] | 420.2 |
| C-H | C=CCC1[CH]CC1C(=O)O + [H] | 420.2 |
| C-H | C=[C]CC1CCC1C(=O)O + [H] | 448.9 |
| C-O | C=CCC1CCC1[C]=O + [OH] | 455.9 |
| O-H | C=CCC1CCC1C([O])=O + [H] | 456.5 |
| C-H | [CH]=CCC1CCC1C(=O)O + [H] | 464.9 |

**CC(C)(C)CNC(=O)CF**

| bond | radicals formed | bond dissociation enthalpy (kJ/mol) |
| --- | --- | --- |
| C-C | C[C](C)C + [CH2]NC(=O)CF | 342.1 |
| C-C | [CH3] + C[C](C)CNC(=O)CF | 369.8 |
| C-C | CC(C)(C)CN[C]=O + [CH2]F | 373.7 |
| C-H | CC(C)(C)[CH]NC(=O)CF + [H] | 396.5 |
| C-H | CC(C)(C)CNC(=O)[CH]F + [H] | 400.0 |
| C-N | CC(C)(C)C[NH] + O=[C]CF | 420.6 |
| C-N | [CH2]C(C)(C)C + [NH]C(=O)CF | 426.4 |
| C-H | [CH2]C(C)(C)CNC(=O)CF + [H] | 427.5 |
| C-F | [CH2]C(=O)NCC(C)(C)C + [F] | 456.1 |
| N-H | CC(C)(C)C[N]C(=O)CF + [H] | 464.1 |

**C#CC(CN)P(C)ON=C(F)c1nnno1**

| bond | radicals formed | bond dissociation enthalpy (kJ/mol) |
| --- | --- | --- |
| N-O | C#CC(CN)P(C)[O] + [N]=C(F)c1nnno1 | 122.8 |
| C-P | C#C[CH]CN + C[P]ON=C(F)c1nnno1 | 261.4 |
| O-P | C#CC(CN)[P]C + [O]N=C(F)c1nnno1 | 291.5 |
| C-C | C#C[CH]P(C)ON=C(F)c1nnno1 + [CH2]N | 292.9 |
| C-P | C#CC(CN)[P]ON=C(F)c1nnno1 + [CH3] | 320.7 |
| C-H | C#C[C](CN)P(C)ON=C(F)c1nnno1 + [H] | 358.5 |
| C-N | C#CC([CH2])P(C)ON=C(F)c1nnno1 + [NH2] | 360.5 |
| C-H | C#CC([CH]N)P(C)ON=C(F)c1nnno1 + [H] | 391.2 |
| N-H | C#CC(C[NH])P(C)ON=C(F)c1nnno1 + [H] | 423.6 |
| C-H | C#CC(CN)P([CH2])ON=C(F)c1nnno1 + [H] | 424.3 |
| C-C | [C]#C + CP([CH]CN)ON=C(F)c1nnno1 | 513.3 |
| C-H | [C]#CC(CN)P(C)ON=C(F)c1nnno1 + [H] | 553.3 |

**CC(C)c1ccn(CCO[Si](C)(C)C)c1**

| bond | radicals formed | bond dissociation enthalpy (kJ/mol) |
| --- | --- | --- |
| C-C | [CH3] + C[CH]c1ccn(CCO[Si](C)(C)C)c1 | 323.1 |
| C-C | [CH2]n1ccc(C(C)C)c1 + [CH2]O[Si](C)(C)C | 343.9 |
| C-N | CC(C)C1=C[N]C=C1 + [CH2]CO[Si](C)(C)C | 344.2 |
| C-H | C[C](C)c1ccn(CCO[Si](C)(C)C)c1 + [H] | 362.6 |
| C-Si | CC(C)c1ccn(CCO[Si](C)C)c1 + [CH3] | 391.0 |
| C-H | CC(C)c1ccn([CH]CO[Si](C)(C)C)c1 + [H] | 399.6 |
| C-H | CC(C)c1ccn(C[CH]O[Si](C)(C)C)c1 + [H] | 401.1 |
| C-O | [CH2]Cn1ccc(C(C)C)c1 + C[Si](C)(C)[O] | 415.3 |
| C-H | [CH2][Si](C)(C)OCCn1ccc(C(C)C)c1 + [H] | 421.7 |
| C-H | [CH2]C(C)c1ccn(CCO[Si](C)(C)C)c1 + [H] | 426.1 |
| C-C | C[CH]C + C[Si](C)(C)OCCn1c[c]cc1 | 448.7 |
| C-H | CC(C)c1[c]cn(CCO[Si](C)(C)C)c1 + [H] | 497.0 |
| C-H | CC(C)c1c[c]n(CCO[Si](C)(C)C)c1 + [H] | 498.8 |
| C-H | CC(C)c1[c]n(CCO[Si](C)(C)C)cc1 + [H] | 500.2 |
| O-Si | CC(C)c1ccn(CC[O])c1 + C[Si](C)C | 515.0 |

**BCC(=C)C**

| bond | radicals formed | bond dissociation enthalpy (kJ/mol) |
| --- | --- | --- |
| C-H | B[CH]C(=C)C + [H] | 339.4 |
| C-H | BCC([CH2])=C + [H] | 377.6 |
| C-C | B[CH2] + C=[C]C | 382.8 |
| C-B | [BH2] + [CH2]C(=C)C | 384.5 |
| C-C | BC[C]=C + [CH3] | 415.4 |
| C-H | BCC(=[CH])C + [H] | 467.6 |